Calculated reaction energies (isolated molecules, 298.15 K, ±1 kcal/mol):

{"reaction": "C#CC1(C(=O)C2NC3COc4ncnnc4C32)CC1 + CN → C#CC1(C(=NC)C2NC3COc4ncnnc4C32)CC1 + O", "type": "imine formation with methylamine", "heat_of_reaction_kcal_per_mol": 1.3, "delta_g_kcal_per_mol": 2.7}
{"reaction": "C#CC1(C(=O)C2NC3COc4ncnnc4C32)CC1 + ClCl → C#CC1(C(=O)C2NC3COc4ncnnc4C32Cl)CC1 + Cl", "type": "chlorination of a saturated carbon", "heat_of_reaction_kcal_per_mol": -28.0, "delta_g_kcal_per_mol": -27.3}
{"reaction": "C#CC1(C(C)(C)C)CCCCC1 + C → C#C + CC(C)(C)C1(C)CCCCC1", "type": "exchange of groups with methane", "heat_of_reaction_kcal_per_mol": 10.8, "delta_g_kcal_per_mol": 11.4}
{"reaction": "C#CC1(C(C)(C)C)CCCCC1 + ClCl → C#CC1(C(C)(C)C)CCC(Cl)CC1 + Cl", "type": "chlorination of a saturated carbon", "heat_of_reaction_kcal_per_mol": -32.9, "delta_g_kcal_per_mol": -32.2}
{"reaction": "C#CC1(C(F)(F)F)CSCCC1N + C → C#CC1(C)CSCCC1N + FC(F)F", "type": "exchange of groups with methane", "heat_of_reaction_kcal_per_mol": 4.1, "delta_g_kcal_per_mol": 2.3}
{"reaction": "C#CC1(C(F)(F)F)CSCCC1N + ClCl → C#CC1(C(F)(F)F)CSC(Cl)CC1N + Cl", "type": "chlorination of a saturated carbon", "heat_of_reaction_kcal_per_mol": -27.5, "delta_g_kcal_per_mol": -26.9}
{"reaction": "C#CC1(C(F)(F)N=Cc2ccc(S(C)(=O)=O)o2)CCCCO1 + ClCl → C#CC1(C(F)(F)N=Cc2ccc(S(C)(=O)=O)o2)CCC(Cl)CO1 + Cl", "type": "chlorination of a saturated carbon", "heat_of_reaction_kcal_per_mol": -30.7, "delta_g_kcal_per_mol": -30.2}
{"reaction": "C#CC1(C(F)(F)N=Cc2ccc(S(C)(=O)=O)o2)CCCCO1 + ClCl → C#CC1(C(F)(F)N=Cc2ccc(S(C)(=O)=O)o2)CC(Cl)CCO1 + Cl", "type": "chlorination of a saturated carbon", "heat_of_reaction_kcal_per_mol": -30.5, "delta_g_kcal_per_mol": -29.9}
{"reaction": "C#CC1(C(N)=O)SCCNCC1(NO)C(C)(C)C + ClCl → C#CC1(C(N)=O)SCCNC(Cl)C1(NO)C(C)(C)C + Cl", "type": "chlorination of a saturated carbon", "heat_of_reaction_kcal_per_mol": -23.8, "delta_g_kcal_per_mol": -22.8}
{"reaction": "C#CC1(C(N)=O)SCCNCC1(NO)C(C)(C)C + [H][H] → C=CC1(C(N)=O)SCCNCC1(NO)C(C)(C)C", "type": "hydrogenation of the C#C bond to C=C", "heat_of_reaction_kcal_per_mol": -35.0, "delta_g_kcal_per_mol": -25.9}